## Computed torsional profiles (isolated molecules, the rest relaxed at each angle, atoms numbered as in the SMILES, hydrogens last, ±0.1 kcal/mol)

### ClCN1C=CC=CC1

Cl1-C2-N3-C4 angle (degrees)  torsional energy (kcal/mol)
0                             9.1
15                            8.3
30                            6.5
45                            3.3
60                            0.9
75                            0.0
90                            0.3
105                           1.5
120                           3.3
135                           3.7
150                           4.2
165                           5.2
180                           6.9
195                           5.2
210                           4.2
225                           3.7
240                           3.3
255                           1.5
270                           0.3
285                           0.0
300                           0.9
315                           3.3
330                           6.5
345                           8.3

### O=C1C[C@@H](c2cccs2)CO1

C3-C4-C5-C6 angle (degrees)  torsional energy (kcal/mol)
0                            0.4
15                           0.0
30                           0.0
45                           0.2
60                           0.3
75                           0.1
90                           0.1
105                          0.5
120                          1.0
135                          1.4
150                          1.6
165                          1.6
180                          1.4
195                          1.1
210                          0.7
225                          0.4
240                          0.3
255                          0.5
270                          0.9
285                          1.4
300                          1.6
315                          1.5
330                          1.3
345                          0.9

### C[SiH2]C(C)=O

C1-Si2-C3-C4 angle (degrees)  torsional energy (kcal/mol)
0                             1.2
15                            1.2
30                            1.2
45                            1.2
60                            1.3
75                            1.2
90                            1.1
105                           0.9
120                           0.6
135                           0.4
150                           0.2
165                           0.1
180                           0.0
195                           0.1
210                           0.2
225                           0.4
240                           0.6
255                           0.9
270                           1.1
285                           1.2
300                           1.3
315                           1.2
330                           1.2
345                           1.2

### CC(=S)[C@@H]1CO1

C1-C2-C4-C5 angle (degrees)  torsional energy (kcal/mol)
0                            2.3
15                           1.0
30                           0.4
45                           0.0
60                           0.0
75                           0.8
90                           1.9
105                          2.7
120                          3.0
135                          3.1
150                          3.2
165                          3.3
180                          3.1
195                          2.7
210                          2.3
225                          2.0
240                          2.1
255                          2.6
270                          3.4
285                          4.5
300                          5.6
315                          6.2
330                          5.5
345                          3.9

### O=C1OCC[C@@H]1c1cccs1

C5-C6-C7-C8 angle (degrees)  torsional energy (kcal/mol)
0                            0.4
15                           0.2
30                           0.2
45                           0.6
60                           0.8
75                           0.8
90                           0.7
105                          0.5
120                          0.4
135                          0.3
150                          0.4
165                          0.5
180                          0.5
195                          0.3
210                          0.1
225                          0.0
240                          0.0
255                          0.1
270                          0.2
285                          0.5
300                          0.8
315                          0.8
330                          0.8
345                          0.7